Computed enthalpies of isomers (isolated molecules, 298.15 K)

C4H7F2NO (±0.8 kJ/mol):

isomer         enthalpy above the lowest of these (kJ/mol)
OC/C=N/CC(F)F  0.0
OC/C=N\CC(F)F  27.8

C7H15NOSi (±0.8 kJ/mol):

isomer                        enthalpy above the lowest of these (kJ/mol)
C=CO[C@@H]([SiH3])/C=C/N(C)C  0.0
C=CO[C@@H]([SiH3])/C=C\N(C)C  17.1

C14H13ClF2N4O3 (±1.4 kJ/mol):

isomer                                                             enthalpy above the lowest of these (kJ/mol)
CC#C[C@@]1(Cl)[C@@]2(F)C[C@@]2(F)[C@@]1(CC(=O)OCN)C(=O)c1c[nH]nn1  0.0
CC#C[C@@]1(Cl)[C@@]2(F)C[C@@]2(F)[C@]1(CC(=O)OCN)C(=O)c1c[nH]nn1   16.2

C17H33ClNOPS2Si (±1.4 kJ/mol):

isomer                                                                     enthalpy above the lowest of these (kJ/mol)
CP(C)[C@@H]1CN[C@](C[C@@H]2OC[C@H]3SCCC[C@@H]3S2)([Si](C)(C)C)[C@@H]1Cl    0.0
CP(C)[C@@H]1CN[C@@](C[C@@H]2OC[C@H]3SCCC[C@H]3S2)([Si](C)(C)C)[C@H]1Cl     12.8
CP(C)[C@@H]1CN[C@@](C[C@H]2OC[C@@H]3SCCC[C@@H]3S2)([Si](C)(C)C)[C@H]1Cl    21.7
CP(C)[C@@H]1CN[C@@](C[C@@H]2OC[C@@H]3SCCC[C@@H]3S2)([Si](C)(C)C)[C@@H]1Cl  31.3

C10H12 (±0.8 kJ/mol):

isomer                              enthalpy above the lowest of these (kJ/mol)
C1=C[C@@H]2[C@H](C=C1)[C@H]2C1CC1   0.0
C1=C[C@@H]2[C@H](C=C1)[C@@H]2C1CC1  2.7

C7H9F3O (±0.9 kJ/mol):

isomer                        enthalpy above the lowest of these (kJ/mol)
C=C(C)/C=C/[C@@H](O)C(F)(F)F  0.0
C=C(C)/C=C\[C@@H](O)C(F)(F)F  15.5

C5H9F3 (±1.5 kJ/mol):

isomer               enthalpy above the lowest of these (kJ/mol)
CC(C)(C)C(F)(F)F     0.0
CC[C@@H](C)C(F)(F)F  12.9
CCCCC(F)(F)F         15.8
CC[C@@H](F)CC(F)F    61.5

C6H10F3N (±0.8 kJ/mol):

isomer                        enthalpy above the lowest of these (kJ/mol)
CC(C)[C@@H]1N[C@H]1C(F)(F)F   0.0
CC(C)[C@@H]1N[C@@H]1C(F)(F)F  13.7